Computed geometry of N#CC[C@@H]1CC[C@H](CC(=O)O)C1=O, C9H11NO3 (isolated molecules, Å, at the energy minimum):

24
N#CC[C@@H]1CC[C@H](CC(=O)O)C1=O C9H11NO3
H 1.5132 2.2154 3.2771
O 0.1382 1.3185 1.7094
H -0.3717 -1.0450 1.1953
N -4.2762 -0.0682 -1.4184
C 0.1408 -1.4679 0.3321
C 2.1056 0.1474 0.9350
H 2.8864 0.7494 0.4681
C 1.3134 1.0734 1.8166
C 0.5530 0.4698 -1.0336
H -1.7624 1.8316 -1.1767
H 0.5107 -2.4538 0.6068
C 1.2589 -0.5291 -0.1242
C -1.8871 0.8127 -0.8125
C -0.8051 -1.5171 -0.8777
H 1.9285 -1.0907 -0.7859
H -1.8035 -1.8680 -0.6227
H -1.7815 0.8409 0.2718
H -0.9095 -0.0547 -2.5176
C -0.8098 -0.0897 -1.4334
H 2.6091 -0.5805 1.5718
H -0.4024 -2.1974 -1.6293
C -3.2286 0.3401 -1.1485
O 2.0836 1.6246 2.7692
O 0.9962 1.5383 -1.3727

Rotational constants (GHz): 1.426, 0.498, 0.465